Calculated positions (Å), relaxed molecules. Atoms in the order of the SMILES, hydrogens last

CO[C@@H]1C(=O)OC[C@@H]1[S@](C)=O

atom x y z
C1 2.272 1.561 -0.246
O2 1.357 0.480 -0.085
C3 0.024 0.856 -0.236
C4 -0.559 1.633 0.951
O5 0.000 2.417 1.658
O6 -1.860 1.299 1.095
C7 -2.229 0.297 0.129
C8 -0.919 -0.331 -0.329
S9 -0.490 -1.655 0.871
C10 0.666 -2.516 -0.193
O11 -1.706 -2.503 0.946
H12 2.134 2.307 0.533
H13 3.265 1.131 -0.179
H14 2.140 2.021 -1.229
H15 -0.105 1.490 -1.126
H16 -2.744 0.781 -0.701
H17 -2.888 -0.419 0.611
H18 -0.994 -0.784 -1.315
H19 1.477 -1.842 -0.455
H20 1.034 -3.367 0.373
H21 0.122 -2.859 -1.072

Bonds of each atom but hydrogen, with their lengths:
C1: O2 1.425, H12 1.087, H13 1.084, H14 1.093
O2: C1 1.425, C3 1.393
C3: O2 1.393, C4 1.534, C8 1.519, H15 1.100
C4: C3 1.534, O5 1.195, O6 1.351
O5: C4 1.195
O6: C4 1.351, C7 1.440
C7: O6 1.440, C8 1.523, H16 1.090, H17 1.086
C8: C3 1.519, C7 1.523, S9 1.838, H18 1.088
S9: C8 1.838, C10 1.792, O11 1.484
C10: S9 1.792, H19 1.087, H20 1.086, H21 1.089
O11: S9 1.484

Double bonds: C4=O5, S9=O11

Angles: C1–O2–C3 113°, O2–C3–C4 115°, O2–C3–C8 113°, C4–C3–C8 102°, C3–C4–O5 128°, C3–C4–O6 109°, O5–C4–O6 123°, C4–O6–C7 110°, O6–C7–C8 106°, C3–C8–C7 101°, C3–C8–S9 112°, C7–C8–S9 108°, C8–S9–C10 96°, C8–S9–O11 105°, C10–S9–O11 107°

C#CCC(=O)/N=C\C(C)C

atom x y z
C1 0.179 -2.332 1.821
C2 -0.153 -2.489 0.674
C3 -0.531 -2.651 -0.727
C4 -0.511 -1.325 -1.476
O5 0.167 -1.145 -2.459
N6 -1.439 -0.395 -1.002
C7 -1.076 0.639 -0.361
C8 0.318 1.037 0.027
C9 0.771 2.181 -0.883
C10 0.347 1.455 1.493
H11 0.470 -2.216 2.836
H12 -1.539 -3.062 -0.787
H13 0.155 -3.324 -1.235
H14 -1.866 1.334 -0.071
H15 0.980 0.183 -0.121
H16 0.801 1.860 -1.923
H17 0.092 3.030 -0.799
H18 1.766 2.516 -0.591
H19 -0.320 2.302 1.664
H20 1.352 1.761 1.777
H21 0.038 0.639 2.143

Bonds of each atom but hydrogen, with their lengths:
C1: C2 1.204, H11 1.062
C2: C1 1.204, C3 1.460
C3: C2 1.460, C4 1.523, H12 1.090, H13 1.087
C4: C3 1.523, O5 1.208, N6 1.397
O5: C4 1.208
N6: C4 1.397, C7 1.270
C7: N6 1.270, C8 1.501, H14 1.091
C8: C7 1.501, C9 1.530, C10 1.525, H15 1.091
C9: C8 1.530, H16 1.089, H17 1.090, H18 1.090
C10: C8 1.525, H19 1.092, H20 1.088, H21 1.088

Double bonds: C4=O5, N6=C7
Triple bond: C1#C2

Angles: C1–C2–C3 178°, C2–C3–C4 112°, C3–C4–O5 123°, C3–C4–N6 114°, O5–C4–N6 123°, C4–N6–C7 122°, N6–C7–C8 128°, C7–C8–C9 109°, C7–C8–C10 110°, C9–C8–C10 111°